Reaction thermochemistry (computed, gas phase, 298.15 K, ±0.8 kcal/mol):

| reaction | type | heat of reaction (kcal/mol) | Gibbs energy of reaction (kcal/mol) |
| --- | --- | --- | --- |
| C#CCC(C=O)C=CP(C)C + C#N ⇌ C#CCC(C=CP(C)C)C(O)C#N | addition of hydrogen cyanide to the carbonyl group | -12.5 | -0.8 |
| C#CCC(C=O)C=CP(C)C + ClCl ⇌ C#CCC(C=O)C=CP(C)CCl + Cl | chlorination of a saturated carbon | -27.1 | -26.2 |
| C#CCC(C=O)C=Cc1ccc(C)cc1 + Br ⇌ C#CCC(C=O)C(Br)Cc1ccc(C)cc1 | addition of hydrogen bromide to the C=C bond | -14.3 | -2.9 |
| C#CCC(C=O)C=Cc1ccc(C)cc1 + C=CC=C ⇌ C#CCC(C=O)C1CC=CCC1c1ccc(C)cc1 | Diels-Alder reaction with 1,3-butadiene | -37.4 | -21.7 |